Geometry, calculated (isolated molecules, Å, at the energy minimum)

17
C4H10FNO
H -1.536 -1.206 -0.282
C -1.324 1.431 -0.763
F 1.856 -1.948 0.823
H -1.117 1.172 -1.799
H 1.128 -1.449 -1.341
H 1.128 -0.501 2.020
H -0.379 1.307 1.169
C 1.434 -0.627 0.985
H -2.224 0.906 -0.444
H 2.275 0.017 0.741
H -0.485 -2.197 0.476
N -0.809 -1.240 0.419
H -1.537 2.497 -0.714
O 0.729 -0.575 -1.302
C -0.139 1.088 0.128
C 0.279 -0.372 0.038
H 0.721 1.697 -0.156
SMILES: CC[C@@](N)(O)CF

19
C4H12N2O
H 1.721 -2.110 -0.097
H -1.007 2.753 -0.586
C 0.043 0.087 -0.125
N -1.194 1.930 -1.141
H -2.052 2.108 -1.641
H 1.837 0.602 0.655
H 1.928 -1.377 1.499
H 1.073 -2.898 1.341
H 0.324 0.493 -1.977
H -0.783 -1.842 0.147
C 1.240 -1.935 0.863
C -1.323 0.749 -0.282
H -1.981 0.034 -0.773
H -1.728 0.976 0.706
C -0.079 -1.198 0.676
N 0.923 1.022 0.552
O 0.515 -0.272 -1.420
H 1.057 1.832 -0.042
H -0.514 -0.953 1.646
SMILES: CC[C@@](N)(O)CN

25
C6H16N2O
H -1.484 3.157 -2.393
H -1.808 0.779 -1.629
H -1.221 -1.118 -0.123
H 1.367 0.949 0.793
N 0.754 -0.028 -1.538
C -0.011 0.630 -0.499
H 1.180 0.674 -2.129
N 0.494 -1.146 1.129
H 0.231 -0.151 2.950
H 0.762 -2.497 -0.452
C -1.132 1.458 -1.108
H 1.518 -0.533 -1.104
H -0.609 -1.713 2.861
H 1.154 -1.655 3.042
H -1.684 1.911 -0.284
C -0.648 2.547 -2.055
H 0.070 3.196 -1.558
O 0.784 1.523 0.281
C -0.583 -0.430 0.440
H -1.204 0.087 1.172
H -0.178 2.125 -2.943
H 1.529 -2.962 1.074
H -0.227 -3.129 0.873
C 0.646 -2.505 0.629
C 0.301 -1.168 2.571
SMILES: CC[C@@](N)(O)CN(C)C

22
C5H13NO2S
H 0.923 -0.837 -1.276
O -1.524 -0.074 -1.081
H 0.499 -2.807 2.747
H 0.683 2.727 -2.490
C -0.036 1.722 -0.726
C 0.487 1.710 -2.153
H -0.242 1.261 -2.823
C 0.817 -1.952 2.157
H 0.715 2.111 -0.037
N -0.951 0.540 1.166
H -1.809 -0.935 -0.745
C -0.501 0.367 -0.202
H -1.588 1.327 1.196
H -1.487 -0.279 1.433
H -0.905 2.382 -0.666
C 0.663 -0.640 -0.239
O -1.245 -2.335 0.540
H 1.535 -0.256 0.289
H 0.389 -1.026 2.531
H 1.421 1.155 -2.240
S 0.251 -2.260 0.481
H 1.905 -1.900 2.139
SMILES: CC[C@@](N)(O)C[S@@](C)=O

22
C5H13NO2S
H -0.048 0.354 -3.622
C -0.547 -0.694 -0.329
H 0.858 2.492 2.291
H -0.766 1.386 0.279
H -1.500 -1.649 1.191
H 1.488 1.464 3.605
N -1.746 -1.188 0.322
O 0.742 -1.063 2.334
H -2.166 -1.898 -0.264
C 1.272 1.516 2.541
H 2.167 1.307 1.960
H -1.209 -1.300 -2.237
O 0.508 -1.640 -0.381
H 0.925 0.841 0.044
H 0.812 -1.763 0.532
S 0.050 0.256 2.188
C -0.898 -0.360 -1.775
C 0.243 0.242 -2.579
H 1.120 -0.400 -2.533
C -0.062 0.564 0.410
H 0.521 1.230 -2.211
H -1.764 0.303 -1.768
SMILES: CC[C@@](N)(O)C[S@](C)=O

18
C4H11NO2
C 0.730 0.490 1.130
H -2.276 0.601 -2.003
N 1.366 0.024 -1.249
O 0.177 -1.501 -0.011
C -0.313 0.259 2.212
C -1.458 -0.065 -1.744
H -1.262 0.710 1.930
H 2.258 -0.314 -0.912
H 0.880 1.558 0.964
H 0.012 0.700 3.153
H 1.689 0.063 1.428
H -1.864 -1.042 -1.483
H 1.471 1.005 -1.476
O -0.806 0.525 -0.633
H 0.294 -1.919 -0.869
H -0.786 -0.163 -2.597
H -0.473 -0.805 2.369
C 0.362 -0.126 -0.210
SMILES: CC[C@@](N)(O)OC